# Electron affinities of radicals (computed, isolated molecules, 298.15 K, machine-learned potential, ±0.5 kcal/mol)

radical,anion,electron affinity (kcal/mol)
CN(C)N1CCOC(C[O])C1,CN(C)N1CCOC(C[O-])C1,46.1